Calculated proton affinity by substituent (gas phase, 298.15 K, from a machine-learned potential, ±1.9 kJ/mol)

substituent: molecule, product, proton affinity (kJ/mol)
acetamido: CC(=O)NCC(=N)O, CC(=O)NCC(=[NH2+])O, 965
nitro: N=C(O)C[N+](=O)[O-], [NH2+]=C(O)C[N+](=O)[O-], 879
acetyl: CC(=O)CC(=N)O, CC(=O)CC(=[NH2+])O, 948
oxiranyl: N=C(O)CC1CO1, [NH2+]=C(O)CC1CO1, 945
trifluoromethyl: N=C(O)CC(F)(F)F, [NH2+]=C(O)CC(F)(F)F, 884
propynyl: CC#CCC(=N)O, CC#CCC(=[NH2+])O, 931
H: CC(=N)O, CC(=[NH2+])O, 914
phenoxy: N=C(O)COc1ccccc1, [NH2+]=C(O)COc1ccccc1, 923
ethynyl: C#CCC(=N)O, C#CCC(=[NH2+])O, 913
mercapto: N=C(O)CS, [NH2+]=C(O)CS, 917
hydroxymethyl: N=C(O)CCO, [NH2+]=C(O)CCO, 960
dihydroxyboryl: N=C(O)CB(O)O, [NH2+]=C(O)CB(O)O, 949
4-cyanophenyl: N#Cc1ccc(CC(=N)O)cc1, N#Cc1ccc(CC(=[NH2+])O)cc1, 910
methylsulfonyl: CS(=O)(=O)CC(=N)O, CS(=O)(=O)CC(=[NH2+])O, 911
allyl: C=CCCC(=N)O, C=CCCC(=[NH2+])O, 950
2-furyl: N=C(O)Cc1ccco1, [NH2+]=C(O)Cc1ccco1, 937
acetoxy: CC(=O)OCC(=N)O, CC(=O)OCC(=[NH2+])O, 932
chloro: N=C(O)CCl, [NH2+]=C(O)CCl, 891